## Computed effects of one substituent (gas phase, 298.15 K, ±0.5 kcal/mol)

### Bond dissociation enthalpy

substituent: molecule; product; bond dissociation enthalpy (kcal/mol)
- fluoro: CC#CCC(N)(O)F; CC#CCC([NH])(O)F + [H]; 106.7
- cyclobutyl: CC#CCC(N)(O)C1CCC1; CC#CCC([NH])(O)C1CCC1 + [H]; 102.4
- 4-chlorophenyl: CC#CCC(N)(O)c1ccc(Cl)cc1; CC#CCC([NH])(O)c1ccc(Cl)cc1 + [H]; 104.2
- methylthio: CC#CCC(N)(O)SC; CC#CCC([NH])(O)SC + [H]; 99.2
- cyclopropyl: CC#CCC(N)(O)C1CC1; CC#CCC([NH])(O)C1CC1 + [H]; 103.1
- methoxy: CC#CCC(N)(O)OC; CC#CCC([NH])(O)OC + [H]; 104.3
- H: CC#CCC(N)O; CC#CCC([NH])O + [H]; 102.3

- allyl: C=CCNC(=O)O; C=CCNC([O])=O + [H]; 110.1
- acetyl: CC(=O)NC(=O)O; CC(=O)NC([O])=O + [H]; 113.0
- benzyl: O=C(O)NCc1ccccc1; [O]C(=O)NCc1ccccc1 + [H]; 110.2
- silyl: O=C(O)N[SiH3]; [O]C(=O)N[SiH3] + [H]; 110.5
- fluoromethyl: O=C(O)NCF; [O]C(=O)NCF + [H]; 111.2
- trimethylsilyl: C[Si](C)(C)NC(=O)O; C[Si](C)(C)NC([O])=O + [H]; 109.5
- nitro: O=C(O)N[N+](=O)[O-]; [O]C(=O)N[N+](=O)[O-] + [H]; 113.9
- isopropenyl: C=C(C)NC(=O)O; C=C(C)NC([O])=O + [H]; 110.3
- dihydroxyboryl: O=C(O)NB(O)O; [O]C(=O)NB(O)O + [H]; 112.6
- trifluoromethoxy: O=C(O)NOC(F)(F)F; [O]C(=O)NOC(F)(F)F + [H]; 111.6
- propynyl: CC#CNC(=O)O; CC#CNC([O])=O + [H]; 110.2
- aminomethyl: NCNC(=O)O; NCNC([O])=O + [H]; 110.7
- 2-hydroxyethyl: O=C(O)NCCO; [O]C(=O)NCCO + [H]; 110.3
- ethynyl: C#CNC(=O)O; C#CNC([O])=O + [H]; 110.7
- H: NC(=O)O; NC([O])=O + [H]; 109.9
- dimethylamino: CN(C)NC(=O)O; CN(C)NC([O])=O + [H]; 110.3
- methoxy: CONC(=O)O; CONC([O])=O + [H]; 110.5
- 4-cyanophenyl: N#Cc1ccc(NC(=O)O)cc1; N#Cc1ccc(NC([O])=O)cc1 + [H]; 111.6
- cyclopropyl: O=C(O)NC1CC1; [O]C(=O)NC1CC1 + [H]; 109.5
- hydroxymethyl: O=C(O)NCO; [O]C(=O)NCO + [H]; 111.4
- dimethylphosphino: CP(C)NC(=O)O; CP(C)NC([O])=O + [H]; 109.9
- phenoxy: O=C(O)NOc1ccccc1; [O]C(=O)NOc1ccccc1 + [H]; 110.7
- 4-methoxyphenyl: COc1ccc(NC(=O)O)cc1; COc1ccc(NC([O])=O)cc1 + [H]; 110.5
- cyanomethyl: N#CCNC(=O)O; N#CCNC([O])=O + [H]; 111.9
- methyl: CNC(=O)O; CNC([O])=O + [H]; 110.1
- bromo: O=C(O)NBr; [O]C(=O)NBr + [H]; 109.4
- 4-(trifluoromethyl)phenyl: O=C(O)Nc1ccc(C(F)(F)F)cc1; [O]C(=O)Nc1ccc(C(F)(F)F)cc1 + [H]; 111.3
- methoxycarbonyl: COC(=O)NC(=O)O; COC(=O)NC([O])=O + [H]; 114.4
- 4-chlorophenyl: O=C(O)Nc1ccc(Cl)cc1; [O]C(=O)Nc1ccc(Cl)cc1 + [H]; 111.1
- methylsulfonyl: CS(=O)(=O)NC(=O)O; CS(=O)(=O)NC([O])=O + [H]; 112.1
- vinyl: C=CNC(=O)O; C=CNC([O])=O + [H]; 111.1
- chloromethyl: O=C(O)NCCl; [O]C(=O)NCCl + [H]; 111.4
- propargyl: C#CCNC(=O)O; C#CCNC([O])=O + [H]; 110.7
- oxiranyl: O=C(O)NC1CO1; [O]C(=O)NC1CO1 + [H]; 111.1
- formyl: O=CNC(=O)O; [O]C(=O)NC=O + [H]; 112.5
- methylsulfinyl: CS(=O)NC(=O)O; CS(=O)NC([O])=O + [H]; 110.8
- difluoromethyl: O=C(O)NC(F)F; [O]C(=O)NC(F)F + [H]; 112.3
- isopropyl: CC(C)NC(=O)O; CC(C)NC([O])=O + [H]; 110.0
- carboxy: O=C(O)NC(=O)O; [O]C(=O)NC(=O)O + [H]; 114.5
- tert-butyl: CC(C)(C)NC(=O)O; CC(C)(C)NC([O])=O + [H]; 109.9

### Proton affinity

substituent: molecule; product; proton affinity (kcal/mol)
- aminomethyl: CS(=O)(=O)CNS(=O)(=O)c1cccc(CN)c1; CS(=O)(=O)CNS(=O)(=[OH+])c1cccc(CN)c1; 207.0
- chloro: CS(=O)(=O)CNS(=O)(=O)c1cccc(Cl)c1; CS(=O)(=O)CNS(=O)(=[OH+])c1cccc(Cl)c1; 201.4
- hydroxymethyl: CS(=O)(=O)CNS(=O)(=O)c1cccc(CO)c1; CS(=O)(=O)CNS(=O)(=[OH+])c1cccc(CO)c1; 206.3
- methyl: Cc1cccc(S(=O)(=O)NCS(C)(=O)=O)c1; Cc1cccc(S(=O)(=[OH+])NCS(C)(=O)=O)c1; 205.4
- H: CS(=O)(=O)CNS(=O)(=O)c1ccccc1; CS(=O)(=O)CNS(=O)(=[OH+])c1ccccc1; 202.1
- hydroxy: CS(=O)(=O)CNS(=O)(=O)c1cccc(O)c1; CS(=O)(=O)CNS(=O)(=[OH+])c1cccc(O)c1; 204.3
- mercapto: CS(=O)(=O)CNS(=O)(=O)c1cccc(S)c1; CS(=O)(=O)CNS(=O)(=[OH+])c1cccc(S)c1; 203.3
- ethynyl: C#Cc1cccc(S(=O)(=O)NCS(C)(=O)=O)c1; C#Cc1cccc(S(=O)(=[OH+])NCS(C)(=O)=O)c1; 203.0
- amino: CS(=O)(=O)CNS(=O)(=O)c1cccc(N)c1; CS(=O)(=O)CNS(=O)(=[OH+])c1cccc(N)c1; 206.6
- methoxy: COc1cccc(S(=O)(=O)NCS(C)(=O)=O)c1; COc1cccc(S(=O)(=[OH+])NCS(C)(=O)=O)c1; 204.8
- fluoro: CS(=O)(=O)CNS(=O)(=O)c1cccc(F)c1; CS(=O)(=O)CNS(=O)(=[OH+])c1cccc(F)c1; 201.1
- nitro: CS(=O)(=O)CNS(=O)(=O)c1cccc([N+](=O)[O-])c1; CS(=O)(=O)CNS(=O)(=[OH+])c1cccc([N+](=O)[O-])c1; 197.2
- cyclopropyl: CS(=O)(=O)CNS(=O)(=O)c1cccc(C2CC2)c1; CS(=O)(=O)CNS(=O)(=[OH+])c1cccc(C2CC2)c1; 204.6
- methylthio: CSc1cccc(S(=O)(=O)NCS(C)(=O)=O)c1; CSc1cccc(S(=O)(=[OH+])NCS(C)(=O)=O)c1; 204.9
- carbamoyl: CS(=O)(=O)CNS(=O)(=O)c1cccc(C(N)=O)c1; CS(=O)(=O)CNS(=O)(=[OH+])c1cccc(C(N)=O)c1; 201.2
- bromo: CS(=O)(=O)CNS(=O)(=O)c1cccc(Br)c1; CS(=O)(=O)CNS(=O)(=[OH+])c1cccc(Br)c1; 201.6
- cyano: CS(=O)(=O)CNS(=O)(=O)c1cccc(C#N)c1; CS(=O)(=O)CNS(=O)(=[OH+])c1cccc(C#N)c1; 196.4
- isopropyl: CC(C)c1cccc(S(=O)(=O)NCS(C)(=O)=O)c1; CC(C)c1cccc(S(=O)(=[OH+])NCS(C)(=O)=O)c1; 202.1
- vinyl: C=Cc1cccc(S(=O)(=O)NCS(C)(=O)=O)c1; C=Cc1cccc(S(=O)(=[OH+])NCS(C)(=O)=O)c1; 204.5
- formyl: CS(=O)(=O)CNS(=O)(=O)c1cccc(C=O)c1; CS(=O)(=O)CNS(=O)(=[OH+])c1cccc(C=O)c1; 199.5
- dimethylamino: CN(C)c1cccc(S(=O)(=O)NCS(C)(=O)=O)c1; CN(C)c1cccc(S(=O)(=[OH+])NCS(C)(=O)=O)c1; 208.8
- carboxy: CS(=O)(=O)CNS(=O)(=O)c1cccc(C(=O)O)c1; CS(=O)(=O)CNS(=O)(=[OH+])c1cccc(C(=O)O)c1; 201.9
- acetyl: CC(=O)c1cccc(S(=O)(=O)NCS(C)(=O)=O)c1; CC(=O)c1cccc(S(=O)(=[OH+])NCS(C)(=O)=O)c1; 202.6
- ethyl: CCc1cccc(S(=O)(=O)NCS(C)(=O)=O)c1; CCc1cccc(S(=O)(=[OH+])NCS(C)(=O)=O)c1; 205.6